## Effects of one substituent (calculated, isolated molecules, 298.15 K, from a machine-learned potential, ±2 kJ/mol)

### Bond dissociation enthalpy

{"substituent": "hydroxymethyl", "molecule": "CC(C)C(N)C(=O)NCCO", "product": "CC(C)C(N)[C]=O + [NH]CCO", "bond_dissociation_enthalpy_kj_per_mol": 414}
{"substituent": "carbamoyl", "molecule": "CC(C)C(N)C(=O)NCC(N)=O", "product": "CC(C)C(N)[C]=O + [NH]CC(N)=O", "bond_dissociation_enthalpy_kj_per_mol": 410}
{"substituent": "carboxy", "molecule": "CC(C)C(N)C(=O)NCC(=O)O", "product": "CC(C)C(N)[C]=O + [NH]CC(=O)O", "bond_dissociation_enthalpy_kj_per_mol": 412}
{"substituent": "methyl", "molecule": "CCNC(=O)C(N)C(C)C", "product": "CC[NH] + CC(C)C(N)[C]=O", "bond_dissociation_enthalpy_kj_per_mol": 410}
{"substituent": "dimethylamino", "molecule": "CC(C)C(N)C(=O)NCN(C)C", "product": "CC(C)C(N)[C]=O + CN(C)C[NH]", "bond_dissociation_enthalpy_kj_per_mol": 413}

### Oxime formation with NO

{"substituent": "H", "molecule": "C=CCCCC=O", "product": "C=CCCCC=NO + O", "reaction_enthalpy_kj_per_mol": -51}
{"substituent": "allyl", "molecule": "C=CCC(CC=C)CC=O", "product": "C=CCC(CC=C)CC=NO + O", "reaction_enthalpy_kj_per_mol": -53}
{"substituent": "dihydroxyboryl", "molecule": "C=CCC(CC=O)B(O)O", "product": "C=CCC(CC=NO)B(O)O + O", "reaction_enthalpy_kj_per_mol": -42}
{"substituent": "methyl", "molecule": "C=CCC(C)CC=O", "product": "C=CCC(C)CC=NO + O", "reaction_enthalpy_kj_per_mol": -54}
{"substituent": "4-fluorophenyl", "molecule": "C=CCC(CC=O)c1ccc(F)cc1", "product": "C=CCC(CC=NO)c1ccc(F)cc1 + O", "reaction_enthalpy_kj_per_mol": -53}

### Proton affinity

{"substituent": "cyclopropyl", "molecule": "O=C(NCBr)NCC1CC1", "product": "[OH+]=C(NCBr)NCC1CC1", "proton_affinity_kj_per_mol": 898}
{"substituent": "acetoxy", "molecule": "CC(=O)OCNC(=O)NCBr", "product": "CC(=O)OCNC(=[OH+])NCBr", "proton_affinity_kj_per_mol": 901}
{"substituent": "ethyl", "molecule": "CCCNC(=O)NCBr", "product": "CCCNC(=[OH+])NCBr", "proton_affinity_kj_per_mol": 893}
{"substituent": "methoxycarbonyl", "molecule": "COC(=O)CNC(=O)NCBr", "product": "COC(=O)CNC(=[OH+])NCBr", "proton_affinity_kj_per_mol": 909}
{"substituent": "phenyl", "molecule": "O=C(NCBr)NCc1ccccc1", "product": "[OH+]=C(NCBr)NCc1ccccc1", "proton_affinity_kj_per_mol": 912}